Calculated geometry (isolated molecules, Å, at the energy minimum):

CC(C)(C)[C@H]1N[C@@H]1C1CCC1, C10H19N:

30
C10H19N
H 0.72 1.26 -2.80
H 0.22 -1.54 -0.62
H -0.36 -0.25 2.86
H 0.91 0.85 2.30
H -1.30 3.41 -2.98
H -0.17 -2.75 2.26
C 2.38 -0.89 0.87
H -1.99 -1.26 -0.11
H 2.48 0.12 0.47
C 0.97 -1.13 1.40
H 3.12 -1.02 1.66
H -2.26 2.43 -0.89
C -1.02 0.72 -1.45
H -3.15 1.35 -1.98
C 0.69 -0.19 2.56
C 0.83 -2.58 1.87
H -1.51 1.86 -3.81
N -1.43 -0.79 0.59
H 1.01 -3.28 1.06
H -1.17 -0.18 -2.05
C -2.16 1.73 -1.72
H 2.62 -1.59 0.06
C -1.29 2.33 -2.85
H 1.31 -0.45 3.41
C -0.06 1.69 -2.17
C -0.72 0.33 -0.04
H 0.39 2.38 -1.46
H 1.55 -2.79 2.67
C -0.01 -0.93 0.25
H -0.58 1.17 0.64

Rotational constants (GHz): 2.391, 0.550, 0.510

CC(C)(C)[C@H]1N[C@H]1N, C6H14N2:

22
C6H14N2
H -1.79 0.50 -0.80
C -1.16 -0.36 -1.01
C 0.96 1.80 -0.00
H -1.43 0.30 1.66
H 1.62 0.04 1.08
N -0.08 2.61 -0.55
C 0.43 -2.03 -0.10
H -0.34 -2.80 -0.16
H -1.82 -1.22 -1.16
H -0.61 -0.18 -1.93
C -0.98 -0.68 1.46
C 0.94 0.33 0.29
H -0.50 2.14 -1.34
H 0.99 -2.03 -1.03
H 2.58 0.87 -0.86
H 1.11 -2.30 0.72
C -0.21 -0.66 0.15
H -1.78 -1.42 1.43
H -0.81 2.78 0.14
H 1.63 2.37 0.63
N 1.58 0.86 -0.93
H -0.33 -0.93 2.30

Rotational constants (GHz): 3.052, 1.535, 1.389

CC(C)(C)[C@H]1N[C@@H]1N, C6H14N2:

22
C6H14N2
H 2.05 -0.07 -0.81
C -0.17 1.42 -1.58
H -1.47 1.81 0.80
H 2.15 1.61 -0.26
H -1.63 -0.48 -0.19
H 0.08 2.65 0.88
H -0.19 1.22 1.87
N 0.03 -1.67 -0.92
C 0.16 0.79 -0.23
H 0.21 0.79 -2.39
C -0.39 1.67 0.90
C 1.67 0.65 -0.08
H 0.29 2.41 -1.66
N -1.03 -2.63 1.09
H -0.73 -2.24 -1.29
H 1.94 0.32 0.92
C -0.55 -0.55 -0.16
C -0.05 -1.74 0.54
H -0.63 -3.53 1.31
H -1.41 -2.25 1.95
H -1.24 1.54 -1.71
H 0.92 -1.70 1.01

Rotational constants (GHz): 3.366, 1.347, 1.261

CC(C)(C)[C@H]1N[C@@H]1O, C6H13NO:

21
C6H13NO
H -1.64 0.08 1.65
H 1.14 1.72 0.97
C 0.68 -0.09 -0.13
H -3.56 1.13 0.93
N -1.80 -0.73 -0.33
C 0.80 -1.01 1.08
H 1.45 1.83 -0.77
O -2.76 1.39 0.47
C -0.76 0.32 -0.38
H 0.13 -1.87 0.99
C -1.82 0.37 0.62
H -0.87 1.06 -1.17
H 0.57 -1.72 -1.55
H 1.12 -0.19 -2.25
H -2.49 -0.54 -1.05
H 2.55 0.92 0.27
H 0.55 -0.49 2.01
H 2.21 -1.14 -1.24
C 1.50 1.17 0.10
C 1.18 -0.83 -1.37
H 1.82 -1.37 1.17

Rotational constants (GHz): 3.388, 1.345, 1.261

CC(C)(C)[C@H]1N[C@H]1c1ccccc1, C12H17N:

30
C12H17N
C -0.70 -0.96 1.90
H -1.69 -1.16 -0.84
C 1.30 -1.05 0.42
H 1.34 -1.80 -1.62
H -2.03 -0.52 -2.45
H -1.03 -1.88 1.45
C 0.50 -0.38 1.48
C 0.93 0.79 2.09
H 0.49 1.87 -1.02
C 0.17 1.40 3.08
C -1.27 -1.00 -1.83
H 2.06 0.69 -0.31
C -1.03 0.83 3.48
H -1.10 1.72 -1.74
C 1.07 -0.92 -1.04
H -1.04 -1.97 -2.28
H -0.25 0.68 -3.76
H 1.87 1.24 1.79
H 1.71 -2.01 0.73
H 0.52 2.31 3.54
C -0.02 -0.12 -1.76
C -0.38 1.21 -1.11
C -1.46 -0.36 2.90
C 0.50 0.15 -3.17
H -2.39 -0.81 3.21
H -1.63 1.30 4.25
H 0.73 -0.79 -3.69
N 2.25 -0.30 -0.43
H 1.41 0.75 -3.14
H -0.82 1.09 -0.12

Rotational constants (GHz): 1.511, 0.532, 0.494

CC(C)(C)[C@H]1N[C@@H]1c1ccccc1, C12H17N:

30
C12H17N
H 3.23 1.35 -1.83
H 3.03 0.49 1.75
N 0.00 1.68 0.43
C -3.79 -1.27 -0.70
C -2.62 -0.59 -1.02
C 3.06 1.05 0.82
C -4.10 -1.53 0.63
H -1.42 -0.08 2.10
C -3.24 -1.09 1.63
H 1.87 -1.49 -1.20
H 4.09 1.06 0.46
C -2.08 -0.41 1.30
C -1.75 -0.15 -0.03
H 2.54 -1.60 0.43
H 3.56 -1.05 -0.91
C 2.55 -1.02 -0.49
C 0.74 0.41 0.37
H -0.55 1.73 1.28
H 0.64 -0.24 1.24
H -5.01 -2.06 0.88
H 2.76 2.08 1.03
H -2.39 -0.38 -2.06
H -3.48 -1.28 2.67
H 1.65 0.74 -2.32
C -0.51 0.58 -0.41
C 2.19 1.24 -1.51
H 1.77 2.23 -1.36
H -0.43 0.78 -1.47
H -4.45 -1.60 -1.49
C 2.13 0.43 -0.22

Rotational constants (GHz): 1.953, 0.393, 0.379